**Computed bond lengths and angles (isolated molecules, atoms numbered as in the SMILES, hydrogens last)**

C#CCC[SiH2]CC#C

{"bond": "C1#C2", "length_angstrom": 1.206}
{"bond": "C2-C3", "length_angstrom": 1.463}
{"bond": "C3-C4", "length_angstrom": 1.537}
{"bond": "C4-Si5", "length_angstrom": 1.875}
{"bond": "Si5-C6", "length_angstrom": 1.887}
{"bond": "C6-C7", "length_angstrom": 1.455}
{"bond": "C7#C8", "length_angstrom": 1.207}

{"angle": "C1-C2-C3", "value_degrees": 177.8}
{"angle": "C2-C3-C4", "value_degrees": 112.5}
{"angle": "C3-C4-Si5", "value_degrees": 114.2}
{"angle": "C4-Si5-C6", "value_degrees": 109.5}
{"angle": "Si5-C6-C7", "value_degrees": 110.8}
{"angle": "C6-C7-C8", "value_degrees": 176.6}

C#CCC[SiH2]c1ccc(F)cc1

{"bond": "C1#C2", "length_angstrom": 1.206}
{"bond": "C2-C3", "length_angstrom": 1.463}
{"bond": "C3-C4", "length_angstrom": 1.537}
{"bond": "C4-Si5", "length_angstrom": 1.879}
{"bond": "Si5-C6", "length_angstrom": 1.864}
{"bond": "C6:C7", "length_angstrom": 1.400}
{"bond": "C7:C8", "length_angstrom": 1.391}
{"bond": "C8:C9", "length_angstrom": 1.383}
{"bond": "C9-F10", "length_angstrom": 1.343}
{"bond": "C9:C11", "length_angstrom": 1.383}
{"bond": "C11:C12", "length_angstrom": 1.390}
{"bond": "C12:C6", "length_angstrom": 1.401}

{"angle": "C1-C2-C3", "value_degrees": 178.0}
{"angle": "C2-C3-C4", "value_degrees": 112.5}
{"angle": "C3-C4-Si5", "value_degrees": 114.4}
{"angle": "C4-Si5-C6", "value_degrees": 110.1}
{"angle": "Si5-C6-C7", "value_degrees": 121.2}
{"angle": "Si5-C6-C12", "value_degrees": 120.8}
{"angle": "C7-C6-C12", "value_degrees": 117.9}
{"angle": "C6-C7-C8", "value_degrees": 121.6}
{"angle": "C7-C8-C9", "value_degrees": 118.2}
{"angle": "C8-C9-F10", "value_degrees": 118.8}
{"angle": "C8-C9-C11", "value_degrees": 122.5}
{"angle": "F10-C9-C11", "value_degrees": 118.8}
{"angle": "C9-C11-C12", "value_degrees": 118.3}
{"angle": "C11-C12-C6", "value_degrees": 121.5}